Electron affinities of radicals, computed (gas phase, 298.15 K, ±2 kJ/mol)

| radical | anion | electron affinity (kJ/mol) |
| --- | --- | --- |
| CS[CH]C(=O)Nc1cccc(CO)c1 | CS[CH-]C(=O)Nc1cccc(CO)c1 | 213.6 |
| CSCC(=O)[N]c1cccc(CO)c1 | CSCC(=O)[N-]c1cccc(CO)c1 | 288.4 |
| CSCC(=O)Nc1cccc(C[O])c1 | CSCC(=O)Nc1cccc(C[O-])c1 | 226.0 |